Bond dissociation enthalpies of C=CC(O)(C#N)CF (computed, gas phase, 298.15 K, machine-learned potential, ±1.9 kJ/mol)

bond: radicals formed | bond dissociation enthalpy (kJ/mol)
C-C: C=C[C](O)C#N + [CH2]F | 283.0
C-O: C=C[C](C#N)CF + [OH] | 316.0
C-C: [CH]=C + N#C[C](O)CF | 372.1
C-C: C=C[C](O)CF + [C]#N | 404.1
C-H: C=CC(O)(C#N)[CH]F + [H] | 428.5
O-H: C=CC([O])(C#N)CF + [H] | 459.7
C-H: C=[C]C(O)(C#N)CF + [H] | 466.2
C-H: [CH]=CC(O)(C#N)CF + [H] | 470.5
C-F: [CH2]C(O)(C#N)C=C + [F] | 472.9